Enthalpies of homolysis (calculated, gas phase, 298.15 K, from a machine-learned potential, ±2 kJ/mol)

**COc1ccc2cccc(Br)c2c1**

bond: radicals formed | enthalpy of homolysis (kJ/mol)
C-O: [CH3] (methyl radical) + [O]c1ccc2cccc(Br)c2c1 | 271
C-O: C[O] (methoxy radical) + Brc1cccc2cc[c]cc12 | 433
C-Br: COc1ccc2ccc[c]c2c1 + [Br] (bromine atom) | 347
C-H: [CH2]Oc1ccc2cccc(Br)c2c1 + [H] (hydrogen atom) | 411
C-H: COc1[c]cc2cccc(Br)c2c1 + [H] (hydrogen atom) | 479
C-H: COc1c[c]c2cccc(Br)c2c1 + [H] (hydrogen atom) | 474
C-H: COc1ccc2[c]ccc(Br)c2c1 + [H] (hydrogen atom) | 475
C-H: COc1ccc2c[c]cc(Br)c2c1 + [H] (hydrogen atom) | 474
C-H: COc1ccc2cc[c]c(Br)c2c1 + [H] (hydrogen atom) | 476
C-H: COc1[c]c2c(Br)cccc2cc1 + [H] (hydrogen atom) | 475

**CCC(=S)CBr**

C-C: [CH3] (methyl radical) + [CH2]C(=S)CBr | 298
C-C: [CH2]C (ethyl radical) + S=[C]CBr | 358
C-C: CC[C]=S + [CH2]Br | 342
C-Br: [CH2]C(=S)CC + [Br] (bromine atom) | 213
C-H: [CH2]CC(=S)CBr + [H] (hydrogen atom) | 424
C-H: C[CH]C(=S)CBr + [H] (hydrogen atom) | 334
C-H: CCC(=S)[CH]Br + [H] (hydrogen atom) | 333